# Electron affinities of radicals, calculated (isolated molecules, 298.15 K, machine-learned potential, ±0.02 eV)

radical,anion,electron affinity (eV)
[C]#CC(C)(C)CC#N,[C-]#CC(C)(C)CC#N,3.377
C#CC(C)(C)[CH]C#N,C#CC(C)(C)[CH-]C#N,1.703
[C]#CC(C)(C)CC(C)=O,[C-]#CC(C)(C)CC(C)=O,3.296
C#CC(C)(C)[CH]C(C)=O,C#CC(C)(C)[CH-]C(C)=O,2.032
C#CC(C)(C)CC([CH2])=O,C#CC(C)(C)CC([CH2-])=O,2.045
[C]#CC(C)(C)CC(C)C,[C-]#CC(C)(C)CC(C)C,2.956
[C]#CC(C)(C)CCN,[C-]#CC(C)(C)CCN,3.148
C#CC(C)(C)CC[NH],C#CC(C)(C)CC[NH-],0.946
[C]#CC(C)(C)CCc1ccccc1,[C-]#CC(C)(C)CCc1ccccc1,3.086